Calculated conformers (isolated molecules, atoms numbered as in the SMILES, hydrogens last, ±0.4 kJ/mol)

NS(=O)(=O)[C@H]1CCCSC1

conformer: shape | energy above the lowest (kJ/mol)
1: H11-N1-S2-O3 -126°; N1-S2-C5-C6 175°; S2 on C5 equatorial | 0.00
2: H11-N1-S2-O3 127°; N1-S2-C5-C6 -63°; S2 on C5 equatorial | 0.35
3: H11-N1-S2-O3 130°; N1-S2-C5-C6 179° | 19.82
4: H11-N1-S2-O3 128°; N1-S2-C5-C6 -59° | 21.33
5: H11-N1-S2-O3 -2°; N1-S2-C5-C6 -66° | 21.59

NS(=O)(=O)[C@H]1CCCc2cc(O/C=C/c3ccccc3)ccc21

1: H24-N1-S2-O3 -5°; N1-S2-C5-C6 168°; C10-C11-O12-C13 26°; C11-O12-C13-C14 -148°; C13-C14-C15-C16 20° | 0.00
2: H24-N1-S2-O3 24°; N1-S2-C5-C6 -79°; C10-C11-O12-C13 -26°; C11-O12-C13-C14 153°; C13-C14-C15-C16 -166° | 1.54
3: H24-N1-S2-O3 4°; N1-S2-C5-C6 59°; C10-C11-O12-C13 153°; C11-O12-C13-C14 151°; C13-C14-C15-C16 -20° | 1.64
4: H24-N1-S2-O3 4°; N1-S2-C5-C6 59°; C10-C11-O12-C13 27°; C11-O12-C13-C14 -153°; C13-C14-C15-C16 -13° | 2.51
5: H24-N1-S2-O3 113°; N1-S2-C5-C6 175°; C10-C11-O12-C13 27°; C11-O12-C13-C14 -149°; C13-C14-C15-C16 -157° | 4.16